Effects of one substituent (calculated, gas phase, 298.15 K, ±0.5 kcal/mol):

Bond dissociation enthalpy

substituent	molecule	product	bond dissociation enthalpy (kcal/mol)
carbamoyl	N#CCCC(N)C(N)=O	N#CC[CH]C(N)C(N)=O + [H]	100.5
methyl	CC(N)CCC#N	CC(N)[CH]CC#N + [H]	101.3
4-fluorophenyl	N#CCCC(N)c1ccc(F)cc1	N#CC[CH]C(N)c1ccc(F)cc1 + [H]	100.8
hydroxy	N#CCCC(N)O	N#CC[CH]C(N)O + [H]	102.5
cyano	N#CCCC(N)C#N	N#CC[CH]C(N)C#N + [H]	102.8
H	N#CCCCN	N#CC[CH]CN + [H]	101.1

substituent	molecule	product	bond dissociation enthalpy (kcal/mol)
aminomethyl	NCc1ccncc1C(=O)O	NCc1ccn[c]c1C(=O)O + [H]	108.2
fluoro	O=C(O)c1cnccc1F	O=C(O)c1[c]nccc1F + [H]	108.9
phenyl	O=C(O)c1cnccc1-c1ccccc1	O=C(O)c1[c]nccc1-c1ccccc1 + [H]	108.1
methoxy	COc1ccncc1C(=O)O	COc1ccn[c]c1C(=O)O + [H]	109.0
tert-butyl	CC(C)(C)c1ccncc1C(=O)O	CC(C)(C)c1ccn[c]c1C(=O)O + [H]	107.8
H	O=C(O)c1cccnc1 (3-carboxypyridine)	O=C(O)c1[c]nccc1 + [H]	108.3
methoxycarbonyl	COC(=O)c1ccncc1C(=O)O	COC(=O)c1ccn[c]c1C(=O)O + [H]	108.4
vinyl	C=Cc1ccncc1C(=O)O	C=Cc1ccn[c]c1C(=O)O + [H]	108.0
benzyl	O=C(O)c1cnccc1Cc1ccccc1	O=C(O)c1[c]nccc1Cc1ccccc1 + [H]	107.9
trifluoromethyl	O=C(O)c1cnccc1C(F)(F)F	O=C(O)c1[c]nccc1C(F)(F)F + [H]	108.9
chloro	O=C(O)c1cnccc1Cl	O=C(O)c1[c]nccc1Cl + [H]	108.2
acetyl	CC(=O)c1ccncc1C(=O)O	CC(=O)c1ccn[c]c1C(=O)O + [H]	108.1
isopropyl	CC(C)c1ccncc1C(=O)O	CC(C)c1ccn[c]c1C(=O)O + [H]	107.8
acetoxy	CC(=O)Oc1ccncc1C(=O)O	CC(=O)Oc1ccn[c]c1C(=O)O + [H]	108.3
hydroxy	O=C(O)c1cnccc1O	O=C(O)c1[c]nccc1O + [H]	107.6
formyl	O=Cc1ccncc1C(=O)O	O=Cc1ccn[c]c1C(=O)O + [H]	108.4
carboxy	O=C(O)c1ccncc1C(=O)O	O=C(O)c1[c]nccc1C(=O)O + [H]	108.5
hydroxymethyl	O=C(O)c1cnccc1CO	O=C(O)c1[c]nccc1CO + [H]	108.0
amino	Nc1ccncc1C(=O)O	Nc1ccn[c]c1C(=O)O + [H]	107.4
acetamido	CC(=O)Nc1ccncc1C(=O)O	CC(=O)Nc1ccn[c]c1C(=O)O + [H]	107.6

Hydration of the carbonyl group with O

substituent	molecule	product	reaction enthalpy (kcal/mol)
4-methylphenyl	Cc1ccc(CC(=O)c2ccco2)cc1	Cc1ccc(CC(O)(O)c2ccco2)cc1	-3.3
chloromethyl	O=C(CCCl)c1ccco1	OC(O)(CCCl)c1ccco1	-2.6
trifluoromethoxy	O=C(COC(F)(F)F)c1ccco1	OC(O)(COC(F)(F)F)c1ccco1	-5.2
cyclobutyl	O=C(CC1CCC1)c1ccco1	OC(O)(CC1CCC1)c1ccco1	-0.6
H	CC(=O)c1ccco1 (2-acetylfuran)	CC(O)(O)c1ccco1	-1.5
benzyl	O=C(CCc1ccccc1)c1ccco1	OC(O)(CCc1ccccc1)c1ccco1	-2.4